Computed forces (kcal/mol/Å, ±0.2) and positions (Å), distorted molecules. Atoms in the order of the SMILES, hydrogens last

CP(C)[C@H]1C(=O)NC(=O)[C@@H]1[N+](=O)[O-]

Energy above the relaxed shape: 8.3 kcal/mol

atom,Fx (kcal/mol/Å),Fy (kcal/mol/Å),Fz (kcal/mol/Å),x (Å),y (Å),z (Å)
C1,7.5,-4.1,-8.0,-0.769,-1.264,1.921
P2,5.2,-16.4,-5.8,0.473,0.050,1.531
C3,-22.9,-11.9,26.3,-0.289,1.487,2.324
C4,-36.2,-22.6,34.7,-0.002,0.332,-0.278
C5,13.8,74.3,-17.3,0.769,1.449,-0.823
O6,-2.4,-47.3,-5.0,0.766,2.634,-0.473
N7,3.2,-14.4,-12.6,1.529,0.993,-1.885
C8,-34.7,48.7,88.3,1.323,-0.348,-2.202
O9,40.8,-47.9,-74.8,1.827,-0.981,-3.023
C10,-17.5,38.8,-43.5,0.354,-0.892,-1.110
N11,3.7,7.3,8.4,-0.855,-1.390,-1.863
O12,-2.1,-20.1,5.3,-1.233,-2.512,-1.632
O13,-0.6,10.7,-7.1,-1.393,-0.610,-2.623
H14,-3.6,-1.5,-2.2,-0.675,-1.469,2.989
H15,3.6,7.9,6.6,-0.577,-2.194,1.362
H16,-4.2,4.6,3.6,-1.783,-0.966,1.670
H17,11.6,3.8,1.7,-1.370,1.537,2.089
H18,4.0,14.0,-3.0,0.220,2.366,1.993
H19,0.2,1.7,-25.6,-0.189,1.387,3.442
H20,22.8,1.7,-1.9,-1.107,0.529,-0.313
H21,-6.5,0.6,9.6,2.132,1.567,-2.468
H22,14.4,-28.0,22.4,0.773,-1.725,-0.645

COC(=O)CNC(=O)CSC

Energy above the relaxed shape: 124.7 kcal/mol

atom,Fx (kcal/mol/Å),Fy (kcal/mol/Å),Fz (kcal/mol/Å),x (Å),y (Å),z (Å)
C1,320.3,215.8,-141.6,-3.647,-1.150,-0.787
O2,-63.6,-82.9,55.8,-2.737,-0.858,0.292
C3,9.2,67.1,9.0,-1.536,-0.448,0.158
O4,10.1,6.9,-77.8,-1.102,0.186,-0.747
C5,-239.8,-117.9,146.8,-0.733,-0.374,1.383
N6,253.0,3.6,-26.4,0.397,0.155,1.352
C7,33.1,77.3,-57.5,1.467,-0.685,0.910
O8,-22.2,4.8,35.1,1.451,-1.795,0.422
C9,-26.7,-68.6,29.3,2.826,0.206,0.601
S10,-27.3,46.7,-57.1,2.706,1.845,0.184
C11,-68.4,54.7,118.2,1.904,1.588,-1.515
H12,-64.3,-3.1,50.8,-2.878,-1.463,-1.702
H13,-19.9,-64.9,-5.2,-3.721,0.041,-1.091
H14,-207.5,-100.9,60.0,-4.488,-1.445,-0.626
H15,14.5,45.4,-8.7,-0.759,-1.497,1.758
H16,15.2,-33.3,-65.9,-1.344,0.162,2.360
H17,-10.5,11.3,1.8,0.664,1.114,1.233
H18,2.6,-2.0,3.6,3.344,-0.379,-0.154
H19,12.4,-11.6,12.5,3.394,0.259,1.510
H20,82.9,-72.8,-79.0,2.448,1.100,-2.144
H21,5.3,50.2,-11.6,1.564,2.466,-1.954
H22,-8.3,-26.1,7.7,0.945,1.151,-1.344